Computed enthalpies of isomers (gas phase, 298.15 K)

C5H7NO5S (±2 kJ/mol)

{"isomer": "CS(=O)(=O)/C=N/OC(=O)CC=O", "enthalpy_above_the_lowest_of_these_kj_per_mol": 0.0}
{"isomer": "O=C(O)CCC(=S)OC[N+](=O)[O-]", "enthalpy_above_the_lowest_of_these_kj_per_mol": 2.3}
{"isomer": "CC(=O)OCC(=S)OC[N+](=O)[O-]", "enthalpy_above_the_lowest_of_these_kj_per_mol": 41.3}
{"isomer": "C[S@](=O)[C@@H]1COC(=O)[C@H]1[N+](=O)[O-]", "enthalpy_above_the_lowest_of_these_kj_per_mol": 79.7}
{"isomer": "CS(=O)(=O)[C@H](C=O)/C=C/[N+](=O)[O-]", "enthalpy_above_the_lowest_of_these_kj_per_mol": 141.5}

C3H6N2O2Si (±1.5 kJ/mol)

{"isomer": "N#CCN([SiH3])C(=O)O", "enthalpy_above_the_lowest_of_these_kj_per_mol": 0.0}
{"isomer": "O=[N+]([O-])/C=C/C=N/[SiH3]", "enthalpy_above_the_lowest_of_these_kj_per_mol": 419.1}

C4H11O3PS (±1.7 kJ/mol)

{"isomer": "C[C@H](CCS)P(=O)(O)O", "enthalpy_above_the_lowest_of_these_kj_per_mol": 0.0}
{"isomer": "CO[P@](C)(=O)OCSC", "enthalpy_above_the_lowest_of_these_kj_per_mol": 90.7}
{"isomer": "COP(=O)(CSC)OC", "enthalpy_above_the_lowest_of_these_kj_per_mol": 108.7}
{"isomer": "COP(OC)OCSC", "enthalpy_above_the_lowest_of_these_kj_per_mol": 247.7}
{"isomer": "CP(C)COS(C)(=O)=O", "enthalpy_above_the_lowest_of_these_kj_per_mol": 353.4}
{"isomer": "CS(=O)(=O)C[P@H]CCO", "enthalpy_above_the_lowest_of_these_kj_per_mol": 379.5}

C15H20F3NO (±4 kJ/mol)

{"isomer": "C[C@H](OC(F)(F)F)[C@H]1CCC[C@@H]1CNc1ccccc1", "enthalpy_above_the_lowest_of_these_kj_per_mol": 0.0}
{"isomer": "CCc1c(N(C)C)ccc2c1[C@H](OC(F)(F)F)CCC2", "enthalpy_above_the_lowest_of_these_kj_per_mol": 25.1}